Conformers (computed, isolated molecules, atoms numbered as in the SMILES, hydrogens last, ±0.4 kJ/mol):

CCO[C@@H](c1nccs1)[C@@H]1CCCC[C@]1(C)C(C)(C)C:

conformer: shape | relative energy (kJ/mol)
1: C1-C2-O3-C4 175°; C2-O3-C4-C5 68°; O3-C4-C5-N6 -134°; O3-C4-C10-C11 -155°; C14-C15-C17-C18 -169°; C4 on C10 axial; C16 on C15 axial; C17 on C15 equatorial | 0.00
2: C1-C2-O3-C4 83°; C2-O3-C4-C5 78°; O3-C4-C5-N6 -159°; O3-C4-C10-C11 -72°; C14-C15-C17-C18 -167°; C4 on C10 axial; C16 on C15 axial; C17 on C15 equatorial | 1.57
3: C1-C2-O3-C4 178°; C2-O3-C4-C5 65°; O3-C4-C5-N6 -123°; O3-C4-C10-C11 -74°; C14-C15-C17-C18 152°; C4 on C10 equatorial; C16 on C15 equatorial; C17 on C15 axial | 7.31
4: C1-C2-O3-C4 173°; C2-O3-C4-C5 65°; O3-C4-C5-N6 55°; O3-C4-C10-C11 -159°; C14-C15-C17-C18 73°; C4 on C10 axial; C16 on C15 axial; C17 on C15 equatorial | 11.23
5: C1-C2-O3-C4 -175°; C2-O3-C4-C5 -56°; O3-C4-C5-N6 84°; O3-C4-C10-C11 -177°; C14-C15-C17-C18 154°; C4 on C10 equatorial; C16 on C15 equatorial; C17 on C15 axial | 14.81

CCO[C@@H](c1nccs1)[C@H]1CCCC[C@]1(C)C(C)(C)C:

1: C1-C2-O3-C4 -176°; C2-O3-C4-C5 82°; O3-C4-C5-N6 -166°; O3-C4-C10-C11 -53°; C14-C15-C17-C18 -81°; C4 on C10 equatorial; C16 on C15 axial; C17 on C15 equatorial | 0.00
2: C1-C2-O3-C4 172°; C2-O3-C4-C5 67°; O3-C4-C5-N6 23°; O3-C4-C10-C11 -60°; C14-C15-C17-C18 40°; C4 on C10 equatorial; C16 on C15 axial; C17 on C15 equatorial | 9.11
3: C1-C2-O3-C4 -73°; C2-O3-C4-C5 84°; O3-C4-C5-N6 33°; O3-C4-C10-C11 -53°; C14-C15-C17-C18 39°; C4 on C10 equatorial; C16 on C15 axial; C17 on C15 equatorial | 20.07
4: C1-C2-O3-C4 -179°; C2-O3-C4-C5 137°; O3-C4-C5-N6 -175°; O3-C4-C10-C11 159°; C14-C15-C17-C18 42°; C4 on C10 equatorial; C16 on C15 axial; C17 on C15 equatorial | 20.41
5: C1-C2-O3-C4 -177°; C2-O3-C4-C5 86°; O3-C4-C5-N6 -19°; O3-C4-C10-C11 -44°; C14-C15-C17-C18 71° | 25.07